## Bonds broken and formed, calculated (isolated molecules, 298.15 K, bond dissociation enthalpies in kJ/mol, from a machine-learned potential, ±2 kJ/mol)

O=C(O)CC(=O)c1cccc(F)c1 + hydrogen fluoride (F) -> O=C(CF)c1cccc(F)c1 + formic acid (O=CO): ΔH 85.4 kJ/mol
  broken: C-C in O=C(O)CC(=O)c1cccc(F)c1 354.8, F-H in hydrogen fluoride (F) 570.3
  formed: C-F in O=C(CF)c1cccc(F)c1 428.1, C-H in formic acid (O=CO) 411.6